**Calculated bond lengths and angles (isolated molecules, atoms numbered as in the SMILES, hydrogens last)**

**Fc1ccc(-c2cc(-c3cccs3)[nH]n2)cc1**

bond	length (Å)
F1-C2	1.344
C2:C3	1.382
C3:C4	1.390
C4:C5	1.395
C5-C6	1.467
C6:C7	1.413
C7:C8	1.380
C8-C9	1.451
C9:C10	1.371
C10:C11	1.419
C11:C12	1.366
C12:S13	1.711
C8:N14	1.356
N14:N15	1.342
C5:C16	1.397
C16:C17	1.388
C17:C2	1.384
N15:C6	1.334
S13:C9	1.723
C3-H18	1.080
C4-H19	1.081
C7-H20	1.075
C10-H21	1.079
C11-H22	1.078
C12-H23	1.076
N14-H24	1.004
C16-H25	1.080
C17-H26	1.080

angle	value (degrees)
F1-C2-C3	118.9
F1-C2-C17	118.9
C3-C2-C17	122.2
C2-C3-C4	118.4
C3-C4-C5	121.0
C4-C5-C6	120.6
C4-C5-C16	118.9
C6-C5-C16	120.4
C5-C6-C7	128.3
C5-C6-N15	120.6
C7-C6-N15	111.1
C6-C7-C8	105.1
C7-C8-C9	131.3
C7-C8-N14	105.8

**NC/C=C\Oc1ccccc1**

bond	length (Å)
N1-C2	1.466
C2-C3	1.494
C3=C4	1.330
C4-O5	1.373
O5-C6	1.372
C6:C7	1.390
C7:C8	1.393
C8:C9	1.388
C9:C10	1.393
C10:C11	1.387
C11:C6	1.392
N1-H12	1.012
N1-H13	1.011
C2-H14	1.092
C2-H15	1.093
C3-H16	1.081
C4-H17	1.083
C7-H18	1.080
C8-H19	1.081
C9-H20	1.080
C10-H21	1.081
C11-H22	1.080

angle	value (degrees)
N1-C2-C3	109.4
C2-C3-C4	125.1
C3-C4-O5	121.7
C4-O5-C6	117.0
O5-C6-C7	123.0
O5-C6-C11	116.3
C7-C6-C11	120.7
C6-C7-C8	119.1
C7-C8-C9	120.7
C8-C9-C10	119.5
C9-C10-C11	120.5
C10-C11-C6	119.5

**C=CC1CCN(SC)CC1**

bond	length (Å)
C1=C2	1.332
C2-C3	1.495
C3-C4	1.530
C4-C5	1.520
C5-N6	1.460
N6-S7	1.687
S7-C8	1.809
N6-C9	1.460
C9-C10	1.521
C10-C3	1.530
C1-H11	1.082
C1-H12	1.080
C2-H13	1.087
C3-H14	1.096
C4-H15	1.091
C4-H16	1.093
C5-H17	1.101
C5-H18	1.088
C8-H19	1.088
C8-H20	1.089
C8-H21	1.088
C9-H22	1.088
C9-H23	1.101
C10-H24	1.093
C10-H25	1.091

angle	value (degrees)
C1-C2-C3	125.0
C2-C3-C4	111.1
C2-C3-C10	111.2
C4-C3-C10	109.2
C3-C4-C5	111.3
C4-C5-N6	110.0
C5-N6-S7	115.2
C5-N6-C9	111.9
S7-N6-C9	115.3
N6-S7-C8	105.1
N6-C9-C10	110.1
C9-C10-C3	111.4

**N#CCCC(=N)OCC(F)(F)F**

bond	length (Å)
N1#C2	1.156
C2-C3	1.463
C3-C4	1.533
C4-C5	1.502
C5=N6	1.264
C5-O7	1.352
O7-C8	1.415
C8-C9	1.507
C9-F10	1.336
C9-F11	1.334
C9-F12	1.333
C3-H13	1.088
C3-H14	1.088
C4-H15	1.090
C4-H16	1.088
N6-H17	1.014
C8-H18	1.088
C8-H19	1.088

angle	value (degrees)
N1-C2-C3	178.1
C2-C3-C4	111.5
C3-C4-C5	112.3
C4-C5-N6	129.4
C4-C5-O7	110.0
N6-C5-O7	120.6
C5-O7-C8	115.0
O7-C8-C9	106.4
C8-C9-F10	109.3
C8-C9-F11	112.0
C8-C9-F12	112.1
F10-C9-F11	107.8
F10-C9-F12	107.9
F11-C9-F12	107.6

**CON[C@H]1CCCCO[C@H]1[C@@](Cl)(NCC(F)F)c1ncns1**

bond	length (Å)
C1-O2	1.413
O2-N3	1.436
N3-C4	1.458
C4-C5	1.531
C5-C6	1.531
C6-C7	1.529
C7-C8	1.517
C8-O9	1.422
O9-C10	1.406
C10-C11	1.541
C11-Cl12	1.910
C11-N13	1.383
N13-C14	1.441
C14-C15	1.506
C15-F16	1.354
C15-F17	1.362
C11-C18	1.506
C18:N19	1.311
N19:C20	1.363
C20:N21	1.313
N21:S22	1.644
C10-C4	1.545
S22:C18	1.709
C1-H23	1.091
C1-H24	1.091
C1-H25	1.088
N3-H26	1.018
C4-H27	1.094
C5-H28	1.090
C5-H29	1.090
C6-H30	1.094
C6-H31	1.091
C7-H32	1.093
C7-H33	1.092
C8-H34	1.095
C8-H35	1.089
C10-H36	1.094
N13-H37	1.012
C14-H38	1.095
C14-H39	1.090
C15-H40	1.089
C20-H41	1.079

angle	value (degrees)
C1-O2-N3	107.7
O2-N3-C4	108.2
N3-C4-C5	108.4
N3-C4-C10	118.2
C5-C4-C10	110.8
C4-C5-C6	116.9
C5-C6-C7	113.2
C6-C7-C8	115.0
C7-C8-O9	112.6
C8-O9-C10	113.1
O9-C10-C11	107.3
O9-C10-C4	112.7
C11-C10-C4	114.9
C10-C11-Cl12	104.1

**CON[C@H]1CCCCO[C@@H]1[C@@](Cl)(NCC(F)F)c1ncns1**

bond	length (Å)
C1-O2	1.417
O2-N3	1.436
N3-C4	1.466
C4-C5	1.530
C5-C6	1.530
C6-C7	1.523
C7-C8	1.514
C8-O9	1.424
O9-C10	1.410
C10-C11	1.544
C11-Cl12	1.837
C11-N13	1.419
N13-C14	1.449
C14-C15	1.506
C15-F16	1.354
C15-F17	1.363
C11-C18	1.504
C18:N19	1.306
N19:C20	1.364
C20:N21	1.313
N21:S22	1.646
C10-C4	1.548
S22:C18	1.712
C1-H23	1.090
C1-H24	1.088
C1-H25	1.092
N3-H26	1.015
C4-H27	1.090
C5-H28	1.090
C5-H29	1.090
C6-H30	1.091
C6-H31	1.093
C7-H32	1.092
C7-H33	1.093
C8-H34	1.090
C8-H35	1.096
C10-H36	1.097
N13-H37	1.012
C14-H38	1.094
C14-H39	1.090
C15-H40	1.089
C20-H41	1.079

angle	value (degrees)
C1-O2-N3	107.8
O2-N3-C4	107.5
N3-C4-C5	108.6
N3-C4-C10	112.6
C5-C4-C10	114.8
C4-C5-C6	116.2
C5-C6-C7	114.6
C6-C7-C8	114.1
C7-C8-O9	110.9
C8-O9-C10	115.0
O9-C10-C11	105.2
O9-C10-C4	115.1
C11-C10-C4	113.6
C10-C11-Cl12	108.2